Reaction enthalpies from bond strengths, computed (gas phase, 298.15 K, bond dissociation enthalpies in kcal/mol, machine-learned potential, ±0.6 kcal/mol):

NCC(=O)c1cccc([N+](=O)[O-])c1 + bromine, BrBr → NCC(=O)c1cc(Br)cc([N+](=O)[O-])c1 + hydrogen bromide, Br; broken C-H in NCC(=O)c1cccc([N+](=O)[O-])c1 113.5, Br-Br in bromine, BrBr 46.0; formed C-Br in NCC(=O)c1cc(Br)cc([N+](=O)[O-])c1 81.0, H-Br in hydrogen bromide, Br 87.2; ΔH 159.5 - 168.2 = -8.7 kcal/mol

NCCC(=O)c1cccc(C=O)c1 + hydrogen chloride, Cl → NCCC(=O)Cl + benzaldehyde, O=Cc1ccccc1; broken C-C in NCCC(=O)c1cccc(C=O)c1 98.3, Cl-H in hydrogen chloride, Cl 103.0; formed C-Cl in NCCC(=O)Cl 84.8, C-H in benzaldehyde, O=Cc1ccccc1 112.9; ΔH 201.3 - 197.7 = 3.6 kcal/mol